Conformers (calculated, isolated molecules, atoms numbered as in the SMILES, hydrogens last, machine-learned potential, ±0.1 kcal/mol):

**N#Cc1ccc(CC(=O)SC[SiH3])cc1**

conformer: shape | relative energy (kcal/mol)
1: C5-C6-C7-C8 106°; C6-C7-C8-O9 83°; C7-C8-S10-C11 172°; C8-S10-C11-Si12 -79° | 0.00
2: C5-C6-C7-C8 76°; C6-C7-C8-O9 -76°; C7-C8-S10-C11 -173°; C8-S10-C11-Si12 81° | 0.01
3: C5-C6-C7-C8 -72°; C6-C7-C8-O9 71°; C7-C8-S10-C11 179°; C8-S10-C11-Si12 82° | 0.28
4: C5-C6-C7-C8 107°; C6-C7-C8-O9 79°; C7-C8-S10-C11 175°; C8-S10-C11-Si12 -174° | 0.65

**N#Cc1ccc(CSC(=O)CCl)cc1**

1: C5-C6-C7-S8 98°; C6-C7-S8-C9 -87°; C7-S8-C9-O10 0°; S8-C9-C11-Cl12 85° | 0.00
2: C5-C6-C7-S8 104°; C6-C7-S8-C9 -83°; C7-S8-C9-O10 -1°; S8-C9-C11-Cl12 84° | 0.02
3: C5-C6-C7-S8 89°; C6-C7-S8-C9 -177°; C7-S8-C9-O10 2°; S8-C9-C11-Cl12 80° | 1.11
4: C5-C6-C7-S8 89°; C6-C7-S8-C9 180°; C7-S8-C9-O10 0°; S8-C9-C11-Cl12 -179° | 1.17